Computed geometry of CS(=O)(=O)C1CCN(Br)CC1, C6H12BrNO2S (gas phase, Å, at the energy minimum)

Rotational constants (GHz): 2.305, 0.267, 0.256

23
CS(=O)(=O)C1CCN(Br)CC1 C6H12BrNO2S
C 1.8487 2.0300 -0.6664
S 1.1704 0.7870 -1.7249
O 2.2456 -0.0724 -2.1302
O 0.3658 1.4487 -2.7115
C 0.0730 -0.1784 -0.7022
C -1.1020 0.6280 -0.1665
C -2.0235 -0.2875 0.6303
N -1.2500 -0.8850 1.7235
Br -2.4284 -1.9420 2.7687
C -0.1999 -1.7623 1.1956
C 0.7964 -0.9084 0.4210
H 2.5133 2.6048 -1.3075
H 1.0551 2.6661 -0.2867
H 2.4144 1.5653 0.1355
H -0.2921 -0.9086 -1.4332
H -0.7457 1.4200 0.4947
H -1.6537 1.0866 -0.9856
H -2.4507 -1.0586 -0.0249
H -2.8412 0.2833 1.0641
H 0.2911 -2.2484 2.0353
H -0.6197 -2.5403 0.5439
H 1.2451 -0.1901 1.1096
H 1.5881 -1.5378 0.0175